**Proton affinities (calculated, isolated molecules, 298.15 K, machine-learned potential, ±0.5 kcal/mol)**

**Nc1cc(=O)[nH]c(=O)[nH]1**

ion formed: atom | proton affinity (kcal/mol)
[NH3+]c1cc(=O)[nH]c(=O)[nH]1: N | 183.2

**O=C(O)Cc1cc(=O)[nH]c(=O)[nH]1**

O=c1cc(CC(O)=[OH+])[nH]c(=O)[nH]1: O | 181.5

**O=Cc1cc(=O)[nH]c(=O)[nH]1**

O=c1cc(C=[OH+])[nH]c(=O)[nH]1: O | 174.7

**O=c1cc(B(O)O)[nH]c(=O)[nH]1**

O=c1cc(B(O)[OH2+])[nH]c(=O)[nH]1: O | 163.0